Bonds broken and formed (calculated, gas phase, 298.15 K, bond dissociation enthalpies in kcal/mol, ±0.5 kcal/mol)

CS(=O)(=O)c1c[nH]nn1 + CCl → C + O=S(=O)(CCl)c1c[nH]nn1: ΔH -0.1 kcal/mol
  broken: H-C in CS(=O)(=O)c1c[nH]nn1 104.9, C-Cl in CCl 83.6
  formed: H-C in C 104.7, C-Cl in O=S(=O)(CCl)c1c[nH]nn1 83.9